Calculated conformers (gas phase, atoms numbered as in the SMILES, hydrogens last, ±0.004 eV):

OCC[C@H]1S[C@H](/C=N/O)C[C@H]2CCOC[C@@H]21:

| conformer | shape | energy above the lowest (eV) |
| --- | --- | --- |
| 1 | H17-O1-C2-C3 -174°; O1-C2-C3-C4 62°; C2-C3-C4-S5 67°; S5-C6-C7-N8 122°; C7-N8-O9-H25 -180° | 0.000 |
| 2 | H17-O1-C2-C3 -93°; O1-C2-C3-C4 61°; C2-C3-C4-S5 63°; S5-C6-C7-N8 -117°; C7-N8-O9-H25 -179° | 0.046 |
| 3 | H17-O1-C2-C3 175°; O1-C2-C3-C4 -180°; C2-C3-C4-S5 67°; S5-C6-C7-N8 -117°; C7-N8-O9-H25 -180° | 0.058 |
| 4 | H17-O1-C2-C3 -175°; O1-C2-C3-C4 -60°; C2-C3-C4-S5 174°; S5-C6-C7-N8 120°; C7-N8-O9-H25 179° | 0.060 |
| 5 | H17-O1-C2-C3 36°; O1-C2-C3-C4 50°; C2-C3-C4-S5 -82°; S5-C6-C7-N8 118°; C7-N8-O9-H25 180° | 0.068 |

OCC[C@H]1S[C@@H](/C=N/O)C[C@H]2CCOC[C@H]21:

| conformer | shape | energy above the lowest (eV) |
| --- | --- | --- |
| 1 | H17-O1-C2-C3 -171°; O1-C2-C3-C4 63°; C2-C3-C4-S5 71°; S5-C6-C7-N8 -120°; C7-N8-O9-H25 -179°; C3 on C4 equatorial; C7 on C6 equatorial; C12 on C11 equatorial; C15 on C16 axial; C10 on C11 axial; C4 on C16 equatorial | 0.000 |
| 2 | H17-O1-C2-C3 -81°; O1-C2-C3-C4 49°; C2-C3-C4-S5 53°; S5-C6-C7-N8 118°; C7-N8-O9-H25 179°; C3 on C4 equatorial; C7 on C6 equatorial; C12 on C11 equatorial; C15 on C16 axial; C10 on C11 axial; C4 on C16 equatorial | 0.007 |
| 3 | H17-O1-C2-C3 -177°; O1-C2-C3-C4 -56°; C2-C3-C4-S5 -180°; S5-C6-C7-N8 -119°; C7-N8-O9-H25 -179°; C3 on C4 equatorial; C7 on C6 equatorial; C12 on C11 equatorial; C15 on C16 axial; C10 on C11 axial; C4 on C16 equatorial | 0.016 |
| 4 | H17-O1-C2-C3 68°; O1-C2-C3-C4 62°; C2-C3-C4-S5 75°; S5-C6-C7-N8 118°; C7-N8-O9-H25 179°; C3 on C4 equatorial; C7 on C6 equatorial; C12 on C11 equatorial; C15 on C16 axial; C10 on C11 axial; C4 on C16 equatorial | 0.026 |
| 5 | H17-O1-C2-C3 -66°; O1-C2-C3-C4 -55°; C2-C3-C4-S5 179°; S5-C6-C7-N8 120°; C7-N8-O9-H25 180°; C3 on C4 equatorial; C7 on C6 equatorial; C12 on C11 equatorial; C15 on C16 axial; C10 on C11 axial; C4 on C16 equatorial | 0.032 |

OCC[C@H]1S[C@H](Cl)C[C@H]2CCCC[C@H]21:

| conformer | shape | energy above the lowest (eV) |
| --- | --- | --- |
| 1 | H15-O1-C2-C3 -169°; O1-C2-C3-C4 64°; C2-C3-C4-S5 73°; C3 on C4 equatorial; Cl7 on C6 axial; C10 on C9 equatorial; C13 on C14 axial; C8 on C9 axial; C4 on C14 equatorial | 0.000 |
| 2 | H15-O1-C2-C3 -175°; O1-C2-C3-C4 -55°; C2-C3-C4-S5 -180°; C3 on C4 equatorial; Cl7 on C6 axial; C10 on C9 equatorial; C13 on C14 axial; C8 on C9 axial; C4 on C14 equatorial | 0.018 |
| 3 | H15-O1-C2-C3 68°; O1-C2-C3-C4 63°; C2-C3-C4-S5 75°; C3 on C4 equatorial; Cl7 on C6 axial; C10 on C9 equatorial; C13 on C14 axial; C8 on C9 axial; C4 on C14 equatorial | 0.034 |
| 4 | H15-O1-C2-C3 68°; O1-C2-C3-C4 174°; C2-C3-C4-S5 70°; C3 on C4 equatorial; Cl7 on C6 axial; C10 on C9 equatorial; C13 on C14 axial; C8 on C9 axial; C4 on C14 equatorial | 0.039 |
| 5 | H15-O1-C2-C3 175°; O1-C2-C3-C4 77°; C2-C3-C4-S5 170°; C3 on C4 equatorial; Cl7 on C6 axial; C10 on C9 equatorial; C13 on C14 axial; C8 on C9 axial; C4 on C14 equatorial | 0.046 |

OCC[C@H]1S[C@H](Cl)C[C@@H]2CCCC[C@H]21:

| conformer | shape | energy above the lowest (eV) |
| --- | --- | --- |
| 1 | H15-O1-C2-C3 -81°; O1-C2-C3-C4 50°; C2-C3-C4-S5 57° | 0.000 |
| 2 | H15-O1-C2-C3 -63°; O1-C2-C3-C4 -59°; C2-C3-C4-S5 169° | 0.059 |
| 3 | H15-O1-C2-C3 179°; O1-C2-C3-C4 62°; C2-C3-C4-S5 156° | 0.098 |
| 4 | H15-O1-C2-C3 -61°; O1-C2-C3-C4 -178°; C2-C3-C4-S5 168° | 0.102 |
| 5 | H15-O1-C2-C3 -173°; O1-C2-C3-C4 63°; C2-C3-C4-S5 67° | 0.131 |